Calculated positions (Å), relaxed molecules. Atoms in the order of the SMILES, hydrogens last

## N#Cc1ccc(C/C=C/CCO)cc1

27
N#Cc1ccc(C/C=C/CCO)cc1
N -4.597 3.399 1.637
C -3.550 2.931 1.474
C -2.253 2.353 1.272
C -1.812 2.064 -0.022
C -0.558 1.508 -0.209
C 0.278 1.238 0.877
C 1.628 0.602 0.650
C 1.489 -0.842 0.267
C 1.840 -1.343 -0.919
C 1.611 -2.762 -1.335
C 0.426 -2.856 -2.291
O -0.785 -2.463 -1.673
C -0.174 1.533 2.161
C -1.432 2.086 2.366
H -2.455 2.275 -0.864
H -0.218 1.280 -1.211
H 2.158 1.136 -0.141
H 2.221 0.693 1.562
H 1.052 -1.501 1.012
H 2.267 -0.675 -1.664
H 2.497 -3.159 -1.833
H 1.405 -3.380 -0.461
H 0.281 -3.886 -2.611
H 0.620 -2.250 -3.183
H -0.626 -1.624 -1.232
H 0.463 1.329 3.011
H -1.777 2.313 3.364

## C=C[C@@H](C=O)C[C@H](C=C)[C@H]1CO1

26
C=C[C@@H](C=O)C[C@H](C=C)[C@H]1CO1
C 2.744 0.325 -2.615
C 2.360 -0.179 -1.444
C 0.925 -0.330 -1.015
C 0.641 -1.823 -1.044
O 0.684 -2.538 -0.073
C 0.682 0.284 0.364
C -0.784 0.613 0.628
C -1.030 1.231 1.978
C -0.121 1.426 2.933
C -1.678 -0.594 0.483
C -3.049 -0.462 -0.001
O -2.020 -0.967 -0.859
H 3.789 0.407 -2.876
H 2.020 0.676 -3.339
H 3.102 -0.527 -0.734
H 0.285 0.136 -1.768
H 0.446 -2.241 -2.046
H 1.053 -0.410 1.122
H 1.264 1.203 0.446
H -1.119 1.328 -0.134
H -2.058 1.524 2.170
H 0.916 1.152 2.806
H -0.401 1.874 3.876
H -1.437 -1.438 1.120
H -3.421 0.520 -0.269
H -3.794 -1.190 0.290